Bonds broken and formed, computed (gas phase, 298.15 K, bond dissociation enthalpies in kJ/mol, machine-learned potential, ±2 kJ/mol)

C#Cc1ccnc(C#N)c1 + hydrogen sulfide, S -> C#Cc1ccnc(S)c1 + hydrogen cyanide, C#N
Broken: C-C in C#Cc1ccnc(C#N)c1 525.8, S-H in hydrogen sulfide, S 380.5
Formed: C-S in C#Cc1ccnc(S)c1 356.2, C-H in hydrogen cyanide, C#N 528.3
ΔH = 906.3 - 884.5 = 21.8 kJ/mol

COOc1cccc(CC#N)c1 + chloromethane, CCl -> acetonitrile, CC#N + COOc1cccc(CCl)c1
Broken: C-C in COOc1cccc(CC#N)c1 451.6, C-Cl in chloromethane, CCl 349.7
Formed: C-C in acetonitrile, CC#N 511.7, C-Cl in COOc1cccc(CCl)c1 300.1
ΔH = 801.3 - 811.8 = -10.5 kJ/mol